Computed forces (±0.2 kcal/mol/Å), one bond to hydrogen stretched or pressed. Atoms in the order of the SMILES, hydrogens last

molecule	bond	relaxed length (Å)	length (Å)	force on H, away from its neighbour (kcal/mol/Å)	energy above the relaxed shape (kcal/mol)
C=CCO/C=C/C(C)(C)C	C10–H24	1.090	1.309	-90.4	12.1